Enthalpies of isomers (computed, isolated molecules, 298.15 K)

**C8H12O2 (±1.9 kJ/mol)**

isomer: ΔH relative to the lowest isomer listed (kJ/mol)
- C=C[C@@H]1CO[C@H](C(C)=O)C1: 0
- C=C[C@@H]1C[C@@H](C(C)=O)CO1: 2
- C=C[C@@H]1CCC[C@H](C=O)O1: 10
- O=C[C@@H]1CO[C@H](C2CC2)C1: 51
- O=C[C@@H]1C[C@@H](C2CC2)CO1: 56
- C#C[C@@H]1CCC[C@@H](CO)O1: 103
- CC#CCOCCC(C)=O: 113
- C#C[C@@H]1CCC[C@@H](OC)O1: 122

**C8H10O5 (±1 kJ/mol)**

- O=C(O)CCC(=O)/C=C(\O)[C@@H]1CO1: 0
- O=C(O)CCC(=O)/C=C(/O)[C@@H]1CO1: 24

**C6H11NO3 (±0.8 kJ/mol)**

- CC(=O)N[C@@H]1CO[C@H](O)C1: 0
- CC(=O)N[C@@H]1CO[C@@H](O)C1: 8

**C14H12N2O2 (±1.2 kJ/mol)**

- C=CC[C@@H]1C(=O)NC(=O)[C@H]1c1ccc(C#N)cc1: 0
- C=CC[C@@H]1C(=O)NC(=O)[C@@H]1c1ccc(C#N)cc1: 7

**C7H12O3S2 (±2 kJ/mol)**

- CC(=O)CCSSCCC(=O)O: 0
- CC(=O)CCSSCOC(C)=O: 37
- CC(=O)CCSC(=O)C[S@@](C)=O: 127
- C=CCCC(=O)SCS(C)(=O)=O: 151
- CSCC(=O)/C=C\CS(C)(=O)=O: 163
- CSC/C=C/C(=O)CS(C)(=O)=O: 163
- C=CCCC(=S)OCS(C)(=O)=O: 219
- CS(=O)(=O)CC(=S)OCC1CC1: 229

**C10H11N7O3S (±4 kJ/mol)**

- CN(C(=O)Nc1cnncc1S(N)(=O)=O)c1ccncn1: 0
- C=Cn1nnc(N(C[C@@H](O)C(C)=O)C(=O)c2ncsn2)n1: 117
- O=C(O)S[C@@]1(CCc2cnon2)NCNc2ncnnc21: 177

**C7H12FNO2 (±0.9 kJ/mol)**

- COC(=O)[C@@H]1CC[C@@H](F)[C@H]1N: 0
- COC(=O)[C@@H]1CC[C@@H](F)[C@@H]1N: 1
- COC(=O)[C@@H]1CC[C@H](F)[C@H]1N: 3
- COC(=O)[C@@H]1CC[C@H](F)[C@@H]1N: 6

**C9H8O2 (±2 kJ/mol)**

- CC(=O)C=C=Cc1ccco1: 0
- C#COc1ccc(CO)cc1: 61